Bond dissociation enthalpy by substituent (calculated, isolated molecules, 298.15 K, from a machine-learned potential, ±2 kJ/mol)

substituent: molecule, product, bond dissociation enthalpy (kJ/mol)
vinyl: C=Cc1cccc(C(=O)NCBr)c1, C=Cc1[c]c(C(=O)NCBr)ccc1 + [H], 465
trifluoromethyl: O=C(NCBr)c1cccc(C(F)(F)F)c1, O=C(NCBr)c1[c]c(C(F)(F)F)ccc1 + [H], 469
acetyl: CC(=O)c1cccc(C(=O)NCBr)c1, CC(=O)c1[c]c(C(=O)NCBr)ccc1 + [H], 464
methylthio: CSc1cccc(C(=O)NCBr)c1, CSc1[c]c(C(=O)NCBr)ccc1 + [H], 468
carbamoyl: NC(=O)c1cccc(C(=O)NCBr)c1, NC(=O)c1[c]c(C(=O)NCBr)ccc1 + [H], 472